Computed conformers of C1NC[C@H]2CC[C@H]2N1 (gas phase, atoms numbered as in the SMILES, hydrogens last, from a machine-learned potential, ±0.1 kcal/mol)

| conformer | shape | energy above the lowest (kcal/mol) |
| --- | --- | --- |
| 1 | differs in other angles | 0.00 |
| 2 | C5 on C4 axial; C6 on C7 axial | 3.15 |
| 3 | differs in other angles | 4.84 |
| 4 | differs in other angles | 6.17 |